Deprotonation enthalpies, computed (isolated molecules, 298.15 K, machine-learned potential, ±0.5 kcal/mol)

COC(=O)c1cc(N)no1

ion formed	atom	deprotonation enthalpy (kcal/mol)
COC(=O)c1cc([NH-])no1	N	356.8

COC(=O)c1cc(NC(C)=O)no1

ion formed	atom	deprotonation enthalpy (kcal/mol)
COC(=O)c1cc([N-]C(C)=O)no1	N	339.3
[CH2-]C(=O)Nc1cc(C(=O)OC)on1	C	358.8

COC(=O)c1cc(S)on1

ion formed	atom	deprotonation enthalpy (kcal/mol)
COC(=O)c1cc([S-])on1	S	321.6